Bond lengths and angles, calculated (isolated molecules, atoms numbered as in the SMILES, hydrogens last)

C[S@](=O)[C@](N)(C#N)CC(C)(C)C

bond: length (Å)
C1-S2: 1.792
S2=O3: 1.486
S2-C4: 1.922
C4-N5: 1.430
C4-C6: 1.460
C6#N7: 1.157
C4-C8: 1.534
C8-C9: 1.542
C9-C10: 1.530
C9-C11: 1.529
C9-C12: 1.526
C1-H13: 1.087
C1-H14: 1.089
C1-H15: 1.088
N5-H16: 1.018
N5-H17: 1.012
C8-H18: 1.095
C8-H19: 1.093
C10-H20: 1.091
C10-H21: 1.091
C10-H22: 1.090
C11-H23: 1.087
C11-H24: 1.092
C11-H25: 1.091
C12-H26: 1.091
C12-H27: 1.090
C12-H28: 1.091

angle: value (degrees)
C1-S2-O3: 106.0
C1-S2-C4: 98.7
O3-S2-C4: 101.5
S2-C4-N5: 110.0
S2-C4-C6: 106.2
S2-C4-C8: 102.0
N5-C4-C6: 111.6
N5-C4-C8: 113.3
C6-C4-C8: 113.1
C4-C6-N7: 175.0
C4-C8-C9: 119.4
C8-C9-C10: 106.0
C8-C9-C11: 111.6
C8-C9-C12: 112.2

C[S@](=O)[C@@](N)(C#N)CC(C)(C)C

bond: length (Å)
C1-S2: 1.796
S2=O3: 1.483
S2-C4: 1.902
C4-N5: 1.441
C4-C6: 1.463
C6#N7: 1.157
C4-C8: 1.528
C8-C9: 1.544
C9-C10: 1.529
C9-C11: 1.530
C9-C12: 1.526
C1-H13: 1.087
C1-H14: 1.087
C1-H15: 1.089
N5-H16: 1.015
N5-H17: 1.013
C8-H18: 1.091
C8-H19: 1.095
C10-H20: 1.092
C10-H21: 1.087
C10-H22: 1.091
C11-H23: 1.090
C11-H24: 1.091
C11-H25: 1.091
C12-H26: 1.091
C12-H27: 1.091
C12-H28: 1.089

angle: value (degrees)
C1-S2-O3: 107.1
C1-S2-C4: 100.6
O3-S2-C4: 103.8
S2-C4-N5: 105.6
S2-C4-C6: 104.6
S2-C4-C8: 108.8
N5-C4-C6: 110.7
N5-C4-C8: 113.1
C6-C4-C8: 113.3
C4-C6-N7: 174.4
C4-C8-C9: 119.2
C8-C9-C10: 112.2
C8-C9-C11: 105.7
C8-C9-C12: 111.8